A relaxed molecule: calculated positions (Å); atoms in the order of the SMILES, hydrogens last

C1: at (-2.665, 0.960, -1.020)
C2: at (-2.083, -0.151, -1.469)
C3: at (-0.924, -0.166, -2.415)
C4: at (0.298, -0.867, -1.815)
N5: at (0.723, -0.258, -0.577)
C6: at (0.356, -0.757, 0.623)
O7: at (-0.210, -1.828, 0.780)
C8: at (0.757, 0.097, 1.822)
C9: at (2.041, -0.463, 2.416)
N10: at (0.963, 1.493, 1.431)
H11: at (-2.330, 1.936, -1.345)
H12: at (-3.494, 0.922, -0.328)
H13: at (-2.430, -1.117, -1.115)
H14: at (-0.664, 0.858, -2.692)
H15: at (-1.194, -0.693, -3.334)
H16: at (1.123, -0.849, -2.527)
H17: at (0.063, -1.905, -1.589)
H18: at (1.097, 0.678, -0.559)
H19: at (-0.052, -0.031, 2.546)
H20: at (1.919, -1.521, 2.634)
H21: at (2.290, 0.056, 3.342)
H22: at (2.864, -0.338, 1.714)
H23: at (1.478, 1.982, 2.150)
H24: at (0.074, 1.965, 1.330)

Bonds of each atom but hydrogen, with their lengths:
C1: C2 1.332, H11 1.082, H12 1.081
C2: C1 1.332, C3 1.496, H13 1.086
C3: C2 1.496, C4 1.531, H14 1.092, H15 1.093
C4: C3 1.531, N5 1.444, H16 1.090, H17 1.088
N5: C4 1.444, C6 1.350, H18 1.008
C6: N5 1.350, O7 1.221, C8 1.526
O7: C6 1.221
C8: C6 1.526, C9 1.522, N10 1.464, H19 1.093
C9: C8 1.522, H20 1.087, H21 1.090, H22 1.089
N10: C8 1.464, H23 1.011, H24 1.012

Double bonds: C1=C2, C6=O7

SMILES: C=CCCNC(=O)[C@@H](C)N